Calculated deprotonation enthalpies (isolated molecules, 298.15 K, machine-learned potential, ±0.02 eV):

O=CCCl

ion formed	atom	deprotonation enthalpy (eV)
O=C[CH-]Cl	C	15.351

O=CC(CO)CCO

ion formed	atom	deprotonation enthalpy (eV)
O=C[C-](CO)CCO	C	15.105
O=CC(C[O-])CCO	O	15.231
O=CC(CO)CC[O-]	O	15.289

CSC1CCCC(O)N1

ion formed	atom	deprotonation enthalpy (eV)
CSC1CCCC([O-])N1	O	15.856